Electron affinities of radicals (calculated, gas phase, 298.15 K, ±2 kJ/mol):

radical,anion,electron affinity (kJ/mol)
[NH]C1CCCC(C(F)(F)F)N1,[NH-]C1CCCC(C(F)(F)F)N1,145
NC1CCCC(C(F)(F)F)[N]1,NC1CCCC(C(F)(F)F)[N-]1,151